Calculated reaction energies (gas phase, 298.15 K, ±0.5 kcal/mol):

reaction: type | heat of reaction (kcal/mol) | ΔG (kcal/mol)
C=C(C#N)C1CO1 + Br (hydrogen bromide) = N#CC(CBr)C1CO1: addition of hydrogen bromide to the C=C bond | -13.4 | -2.7
C=C(C#N)C1CO1 + O (water) = CC(O)(C#N)C1CO1: addition of water to the C=C bond | -10.9 | 0.7
C=C(C#N)C1CO1 + [H][H] (hydrogen) = CC(C#N)C1CO1: hydrogenation of the C=C bond | -29.5 | -21.0
C=C(C#N)C1CO1 + Br (hydrogen bromide) = CC(Br)(C#N)C1CO1: addition of hydrogen bromide to the C=C bond | -13.5 | -2.5